## Proton affinities (calculated, isolated molecules, 298.15 K, from a machine-learned potential, ±0.6 kcal/mol)

### C=CC1CCN(OC)C(=O)C1

ion formed,atom,proton affinity (kcal/mol)
C=CC1CCN(OC)C(=[OH+])C1,O,221.2

### C=Cc1ccncc1C1CC1

ion formed,atom,proton affinity (kcal/mol)
C=Cc1cc[nH+]cc1C1CC1,N,230.5

### Nc1ccc(C2C=CC=CC2=O)cc1

ion formed,atom,proton affinity (kcal/mol)
Nc1ccc(C2C=CC=CC2=[OH+])cc1,O,218.8
[NH3+]c1ccc(C2C=CC=CC2=O)cc1,N,212.3

### O=[N+]([O-])c1cncc(Cc2ccccc2)c1

ion formed,atom,proton affinity (kcal/mol)
O=[N+]([O-])c1c[nH+]cc(Cc2ccccc2)c1,N,215.6

### C=CN1CCC(C2CC2)CC1

ion formed,atom,proton affinity (kcal/mol)
C=C[NH+]1CCC(C2CC2)CC1,N,225.7

### Sc1cccc(-c2ccccc2)c1Cl

ion formed,atom,proton affinity (kcal/mol)
[SH2+]c1cccc(-c2ccccc2)c1Cl,S,190.9